# Bond strengths (calculated, gas phase, 298.15 K, some bonds left out, from a machine-learned potential, ±2 kJ/mol)

## CC(=O)OC(N)C(=O)O

bond	radicals formed	bond dissociation enthalpy (kJ/mol)
O-H	CC(=O)OC(N)C([O])=O + [H]	461
C-O	CC(=O)OC(N)[C]=O + [OH]	459
N-H	CC(=O)OC([NH])C(=O)O + [H]	436
C-O	C[C]=O + NC([O])C(=O)O	422
C-H	[CH2]C(=O)OC(N)C(=O)O + [H]	413
C-C	[CH3] + NC(O[C]=O)C(=O)O	399
C-C	CC(=O)O[CH]N + O=[C]O	362
C-H	CC(=O)O[C](N)C(=O)O + [H]	358
C-N	CC(=O)O[CH]C(=O)O + [NH2]	349
C-O	CC([O])=O + N[CH]C(=O)O	297

## CC(=O)OC(NCl)C(=O)O

bond	radicals formed	bond dissociation enthalpy (kJ/mol)
O-H	CC(=O)OC(NCl)C([O])=O + [H]	462
C-O	CC(=O)OC([C]=O)NCl + [OH]	456
C-O	C[C]=O + [O]C(NCl)C(=O)O	416
C-H	[CH2]C(=O)OC(NCl)C(=O)O + [H]	414
C-C	[CH3] + O=[C]OC(NCl)C(=O)O	404
N-H	CC(=O)OC([N]Cl)C(=O)O + [H]	387
C-O	CC([O])=O + O=C(O)[CH]NCl	303
C-N	CC(=O)O[CH]C(=O)O + [NH]Cl	288
Cl-N	CC(=O)OC([NH])C(=O)O + [Cl]	248

## CC(=O)OC(NOc1ccccc1)C(=O)O

bond	radicals formed	bond dissociation enthalpy (kJ/mol)
C-H	CC(=O)OC(NOc1[c]cccc1)C(=O)O + [H]	479
C-H	CC(=O)OC(NOc1cc[c]cc1)C(=O)O + [H]	475
C-H	CC(=O)OC(NOc1c[c]ccc1)C(=O)O + [H]	472
O-H	CC(=O)OC(NOc1ccccc1)C([O])=O + [H]	460
C-O	CC(=O)OC([C]=O)NOc1ccccc1 + [OH]	460
C-O	C[C]=O + [O]C(NOc1ccccc1)C(=O)O	416
C-H	[CH2]C(=O)OC(NOc1ccccc1)C(=O)O + [H]	414
C-C	[CH3] + O=[C]OC(NOc1ccccc1)C(=O)O	403
C-H	CC(=O)O[C](NOc1ccccc1)C(=O)O + [H]	366
N-H	CC(=O)OC([N]Oc1ccccc1)C(=O)O + [H]	361
C-C	CC(=O)O[CH]NOc1ccccc1 + O=[C]O	361
C-O	CC(=O)OC(N[O])C(=O)O + [c]1ccccc1	308
C-O	CC([O])=O + O=C(O)[CH]NOc1ccccc1	307
C-N	CC(=O)O[CH]C(=O)O + [NH]Oc1ccccc1	268
N-O	CC(=O)OC([NH])C(=O)O + [O]c1ccccc1	150

## CC(C)(C)C(N)C(=O)O

bond	radicals formed	bond dissociation enthalpy (kJ/mol)
C-O	CC(C)(C)C(N)[C]=O + [OH]	452
C-H	[CH2]C(C)(C)C(N)C(=O)O + [H]	426
N-H	CC(C)(C)C([NH])C(=O)O + [H]	423
C-C	[CH3] + C[C](C)C(N)C(=O)O	366
C-C	CC(C)(C)[CH]N + O=[C]O	356
C-H	CC(C)(C)[C](N)C(=O)O + [H]	336
C-N	CC(C)(C)[CH]C(=O)O + [NH2]	335
C-C	C[C](C)C + N[CH]C(=O)O	277